Torsional profiles, computed (isolated molecules, the rest relaxed at each angle, atoms numbered as in the SMILES, hydrogens last, ±0.1 kcal/mol)

NC[C@@H]1CC(=O)N1:

{"n1_c2_c3_c4_angle_degrees": 0, "energy_kcal_per_mol": 4.9}
{"n1_c2_c3_c4_angle_degrees": 15, "energy_kcal_per_mol": 3.0}
{"n1_c2_c3_c4_angle_degrees": 30, "energy_kcal_per_mol": 1.2}
{"n1_c2_c3_c4_angle_degrees": 45, "energy_kcal_per_mol": 0.4}
{"n1_c2_c3_c4_angle_degrees": 60, "energy_kcal_per_mol": 1.1}
{"n1_c2_c3_c4_angle_degrees": 75, "energy_kcal_per_mol": 3.2}
{"n1_c2_c3_c4_angle_degrees": 90, "energy_kcal_per_mol": 6.0}
{"n1_c2_c3_c4_angle_degrees": 105, "energy_kcal_per_mol": 7.0}
{"n1_c2_c3_c4_angle_degrees": 120, "energy_kcal_per_mol": 5.1}
{"n1_c2_c3_c4_angle_degrees": 135, "energy_kcal_per_mol": 2.5}
{"n1_c2_c3_c4_angle_degrees": 150, "energy_kcal_per_mol": 0.5}
{"n1_c2_c3_c4_angle_degrees": 165, "energy_kcal_per_mol": 0.0}
{"n1_c2_c3_c4_angle_degrees": 180, "energy_kcal_per_mol": 0.7}
{"n1_c2_c3_c4_angle_degrees": 195, "energy_kcal_per_mol": 2.3}
{"n1_c2_c3_c4_angle_degrees": 210, "energy_kcal_per_mol": 4.0}
{"n1_c2_c3_c4_angle_degrees": 225, "energy_kcal_per_mol": 4.9}
{"n1_c2_c3_c4_angle_degrees": 240, "energy_kcal_per_mol": 4.4}
{"n1_c2_c3_c4_angle_degrees": 255, "energy_kcal_per_mol": 2.8}
{"n1_c2_c3_c4_angle_degrees": 270, "energy_kcal_per_mol": 1.4}
{"n1_c2_c3_c4_angle_degrees": 285, "energy_kcal_per_mol": 0.9}
{"n1_c2_c3_c4_angle_degrees": 300, "energy_kcal_per_mol": 1.6}
{"n1_c2_c3_c4_angle_degrees": 315, "energy_kcal_per_mol": 3.3}
{"n1_c2_c3_c4_angle_degrees": 330, "energy_kcal_per_mol": 5.1}
{"n1_c2_c3_c4_angle_degrees": 345, "energy_kcal_per_mol": 5.8}

FC(F)(F)c1ccc(/C=C/Cl)cc1:

{"c7_c8_c9_c10_angle_degrees": 0, "energy_kcal_per_mol": 0.0}
{"c7_c8_c9_c10_angle_degrees": 15, "energy_kcal_per_mol": 0.0}
{"c7_c8_c9_c10_angle_degrees": 30, "energy_kcal_per_mol": 0.1}
{"c7_c8_c9_c10_angle_degrees": 45, "energy_kcal_per_mol": 0.7}
{"c7_c8_c9_c10_angle_degrees": 60, "energy_kcal_per_mol": 1.7}
{"c7_c8_c9_c10_angle_degrees": 75, "energy_kcal_per_mol": 2.7}
{"c7_c8_c9_c10_angle_degrees": 90, "energy_kcal_per_mol": 3.1}
{"c7_c8_c9_c10_angle_degrees": 105, "energy_kcal_per_mol": 2.7}
{"c7_c8_c9_c10_angle_degrees": 120, "energy_kcal_per_mol": 1.7}
{"c7_c8_c9_c10_angle_degrees": 135, "energy_kcal_per_mol": 0.7}
{"c7_c8_c9_c10_angle_degrees": 150, "energy_kcal_per_mol": 0.1}
{"c7_c8_c9_c10_angle_degrees": 165, "energy_kcal_per_mol": 0.0}
{"c7_c8_c9_c10_angle_degrees": 180, "energy_kcal_per_mol": 0.0}
{"c7_c8_c9_c10_angle_degrees": 195, "energy_kcal_per_mol": 0.0}
{"c7_c8_c9_c10_angle_degrees": 210, "energy_kcal_per_mol": 0.1}
{"c7_c8_c9_c10_angle_degrees": 225, "energy_kcal_per_mol": 0.7}
{"c7_c8_c9_c10_angle_degrees": 240, "energy_kcal_per_mol": 1.7}
{"c7_c8_c9_c10_angle_degrees": 255, "energy_kcal_per_mol": 2.7}
{"c7_c8_c9_c10_angle_degrees": 270, "energy_kcal_per_mol": 3.1}
{"c7_c8_c9_c10_angle_degrees": 285, "energy_kcal_per_mol": 2.7}
{"c7_c8_c9_c10_angle_degrees": 300, "energy_kcal_per_mol": 1.7}
{"c7_c8_c9_c10_angle_degrees": 315, "energy_kcal_per_mol": 0.7}
{"c7_c8_c9_c10_angle_degrees": 330, "energy_kcal_per_mol": 0.1}
{"c7_c8_c9_c10_angle_degrees": 345, "energy_kcal_per_mol": 0.0}

O=C1C[C@@H]1C1CCC1:

{"c3_c4_c5_c6_angle_degrees": 0, "energy_kcal_per_mol": 1.8}
{"c3_c4_c5_c6_angle_degrees": 15, "energy_kcal_per_mol": 2.3}
{"c3_c4_c5_c6_angle_degrees": 30, "energy_kcal_per_mol": 2.5}
{"c3_c4_c5_c6_angle_degrees": 45, "energy_kcal_per_mol": 2.1}
{"c3_c4_c5_c6_angle_degrees": 60, "energy_kcal_per_mol": 1.2}
{"c3_c4_c5_c6_angle_degrees": 75, "energy_kcal_per_mol": 0.4}
{"c3_c4_c5_c6_angle_degrees": 90, "energy_kcal_per_mol": 0.2}
{"c3_c4_c5_c6_angle_degrees": 105, "energy_kcal_per_mol": 0.6}
{"c3_c4_c5_c6_angle_degrees": 120, "energy_kcal_per_mol": 1.4}
{"c3_c4_c5_c6_angle_degrees": 135, "energy_kcal_per_mol": 2.3}
{"c3_c4_c5_c6_angle_degrees": 150, "energy_kcal_per_mol": 2.7}
{"c3_c4_c5_c6_angle_degrees": 165, "energy_kcal_per_mol": 2.3}
{"c3_c4_c5_c6_angle_degrees": 180, "energy_kcal_per_mol": 1.4}
{"c3_c4_c5_c6_angle_degrees": 195, "energy_kcal_per_mol": 0.5}
{"c3_c4_c5_c6_angle_degrees": 210, "energy_kcal_per_mol": 0.0}
{"c3_c4_c5_c6_angle_degrees": 225, "energy_kcal_per_mol": 0.2}
{"c3_c4_c5_c6_angle_degrees": 240, "energy_kcal_per_mol": 1.2}
{"c3_c4_c5_c6_angle_degrees": 255, "energy_kcal_per_mol": 2.5}
{"c3_c4_c5_c6_angle_degrees": 270, "energy_kcal_per_mol": 3.1}
{"c3_c4_c5_c6_angle_degrees": 285, "energy_kcal_per_mol": 2.3}
{"c3_c4_c5_c6_angle_degrees": 300, "energy_kcal_per_mol": 1.1}
{"c3_c4_c5_c6_angle_degrees": 315, "energy_kcal_per_mol": 0.4}
{"c3_c4_c5_c6_angle_degrees": 330, "energy_kcal_per_mol": 0.5}
{"c3_c4_c5_c6_angle_degrees": 345, "energy_kcal_per_mol": 1.1}

COC[C@@H]1COC(=O)C1:

{"c1_o2_c3_c4_angle_degrees": 0, "energy_kcal_per_mol": 10.8}
{"c1_o2_c3_c4_angle_degrees": 15, "energy_kcal_per_mol": 10.1}
{"c1_o2_c3_c4_angle_degrees": 30, "energy_kcal_per_mol": 8.4}
{"c1_o2_c3_c4_angle_degrees": 45, "energy_kcal_per_mol": 6.4}
{"c1_o2_c3_c4_angle_degrees": 60, "energy_kcal_per_mol": 5.0}
{"c1_o2_c3_c4_angle_degrees": 75, "energy_kcal_per_mol": 4.3}
{"c1_o2_c3_c4_angle_degrees": 90, "energy_kcal_per_mol": 3.6}
{"c1_o2_c3_c4_angle_degrees": 105, "energy_kcal_per_mol": 2.5}
{"c1_o2_c3_c4_angle_degrees": 120, "energy_kcal_per_mol": 2.2}
{"c1_o2_c3_c4_angle_degrees": 135, "energy_kcal_per_mol": 1.7}
{"c1_o2_c3_c4_angle_degrees": 150, "energy_kcal_per_mol": 1.0}
{"c1_o2_c3_c4_angle_degrees": 165, "energy_kcal_per_mol": 0.3}
{"c1_o2_c3_c4_angle_degrees": 180, "energy_kcal_per_mol": 0.0}
{"c1_o2_c3_c4_angle_degrees": 195, "energy_kcal_per_mol": 0.3}
{"c1_o2_c3_c4_angle_degrees": 210, "energy_kcal_per_mol": 1.1}
{"c1_o2_c3_c4_angle_degrees": 225, "energy_kcal_per_mol": 1.9}
{"c1_o2_c3_c4_angle_degrees": 240, "energy_kcal_per_mol": 2.4}
{"c1_o2_c3_c4_angle_degrees": 255, "energy_kcal_per_mol": 2.8}
{"c1_o2_c3_c4_angle_degrees": 270, "energy_kcal_per_mol": 4.1}
{"c1_o2_c3_c4_angle_degrees": 285, "energy_kcal_per_mol": 4.1}
{"c1_o2_c3_c4_angle_degrees": 300, "energy_kcal_per_mol": 4.5}
{"c1_o2_c3_c4_angle_degrees": 315, "energy_kcal_per_mol": 6.3}
{"c1_o2_c3_c4_angle_degrees": 330, "energy_kcal_per_mol": 8.6}
{"c1_o2_c3_c4_angle_degrees": 345, "energy_kcal_per_mol": 10.2}

CB(C)CO:

{"c1_b2_c4_o5_angle_degrees": 0, "energy_kcal_per_mol": 0.0}
{"c1_b2_c4_o5_angle_degrees": 15, "energy_kcal_per_mol": 0.2}
{"c1_b2_c4_o5_angle_degrees": 30, "energy_kcal_per_mol": 0.9}
{"c1_b2_c4_o5_angle_degrees": 45, "energy_kcal_per_mol": 2.1}
{"c1_b2_c4_o5_angle_degrees": 60, "energy_kcal_per_mol": 3.2}
{"c1_b2_c4_o5_angle_degrees": 75, "energy_kcal_per_mol": 3.6}
{"c1_b2_c4_o5_angle_degrees": 90, "energy_kcal_per_mol": 3.8}
{"c1_b2_c4_o5_angle_degrees": 105, "energy_kcal_per_mol": 3.6}
{"c1_b2_c4_o5_angle_degrees": 120, "energy_kcal_per_mol": 3.7}
{"c1_b2_c4_o5_angle_degrees": 135, "energy_kcal_per_mol": 2.2}
{"c1_b2_c4_o5_angle_degrees": 150, "energy_kcal_per_mol": 1.1}
{"c1_b2_c4_o5_angle_degrees": 165, "energy_kcal_per_mol": 0.2}
{"c1_b2_c4_o5_angle_degrees": 180, "energy_kcal_per_mol": 0.0}
{"c1_b2_c4_o5_angle_degrees": 195, "energy_kcal_per_mol": 0.2}
{"c1_b2_c4_o5_angle_degrees": 210, "energy_kcal_per_mol": 1.1}
{"c1_b2_c4_o5_angle_degrees": 225, "energy_kcal_per_mol": 2.2}
{"c1_b2_c4_o5_angle_degrees": 240, "energy_kcal_per_mol": 3.7}
{"c1_b2_c4_o5_angle_degrees": 255, "energy_kcal_per_mol": 3.6}
{"c1_b2_c4_o5_angle_degrees": 270, "energy_kcal_per_mol": 3.8}
{"c1_b2_c4_o5_angle_degrees": 285, "energy_kcal_per_mol": 3.6}
{"c1_b2_c4_o5_angle_degrees": 300, "energy_kcal_per_mol": 3.2}
{"c1_b2_c4_o5_angle_degrees": 315, "energy_kcal_per_mol": 2.1}
{"c1_b2_c4_o5_angle_degrees": 330, "energy_kcal_per_mol": 0.9}
{"c1_b2_c4_o5_angle_degrees": 345, "energy_kcal_per_mol": 0.2}

C1=C[C@@H]2C(=C1)C=C[C@@H]2c1ccccc1:

{"c7_c8_c9_c10_angle_degrees": 0, "energy_kcal_per_mol": 1.6}
{"c7_c8_c9_c10_angle_degrees": 15, "energy_kcal_per_mol": 2.7}
{"c7_c8_c9_c10_angle_degrees": 30, "energy_kcal_per_mol": 4.1}
{"c7_c8_c9_c10_angle_degrees": 45, "energy_kcal_per_mol": 4.3}
{"c7_c8_c9_c10_angle_degrees": 60, "energy_kcal_per_mol": 3.0}
{"c7_c8_c9_c10_angle_degrees": 75, "energy_kcal_per_mol": 1.7}
{"c7_c8_c9_c10_angle_degrees": 90, "energy_kcal_per_mol": 0.7}
{"c7_c8_c9_c10_angle_degrees": 105, "energy_kcal_per_mol": 0.2}
{"c7_c8_c9_c10_angle_degrees": 120, "energy_kcal_per_mol": 0.0}
{"c7_c8_c9_c10_angle_degrees": 135, "energy_kcal_per_mol": 0.0}
{"c7_c8_c9_c10_angle_degrees": 150, "energy_kcal_per_mol": 0.1}
{"c7_c8_c9_c10_angle_degrees": 165, "energy_kcal_per_mol": 0.6}
{"c7_c8_c9_c10_angle_degrees": 180, "energy_kcal_per_mol": 1.6}
{"c7_c8_c9_c10_angle_degrees": 195, "energy_kcal_per_mol": 3.0}
{"c7_c8_c9_c10_angle_degrees": 210, "energy_kcal_per_mol": 4.3}
{"c7_c8_c9_c10_angle_degrees": 225, "energy_kcal_per_mol": 4.2}
{"c7_c8_c9_c10_angle_degrees": 240, "energy_kcal_per_mol": 3.1}
{"c7_c8_c9_c10_angle_degrees": 255, "energy_kcal_per_mol": 1.9}
{"c7_c8_c9_c10_angle_degrees": 270, "energy_kcal_per_mol": 0.9}
{"c7_c8_c9_c10_angle_degrees": 285, "energy_kcal_per_mol": 0.2}
{"c7_c8_c9_c10_angle_degrees": 300, "energy_kcal_per_mol": 0.0}
{"c7_c8_c9_c10_angle_degrees": 315, "energy_kcal_per_mol": 0.0}
{"c7_c8_c9_c10_angle_degrees": 330, "energy_kcal_per_mol": 0.2}
{"c7_c8_c9_c10_angle_degrees": 345, "energy_kcal_per_mol": 0.8}